Computed enthalpies of isomers (gas phase, 298.15 K)

C13H14O4S (±0.8 kcal/mol)

isomer: enthalpy above the lowest of these (kcal/mol)
C=C/C=C(/C(=O)S(C)(=O)=O)c1ccc(OC)cc1: 38.3
C[C@@H](Oc1ccc2cc(O)ccc2c1)S(C)(=O)=O: 0.0

C11H22N2 (±0.2 kcal/mol)

CN(C)[C@@]12CCCC[C@H]1CNCC2: 4.6
CN(C)[C@@]12CCCC[C@@H]1CNCC2: 0.0

C11H18O3S (±0.2 kcal/mol)

CC(=O)[C@@H]1C[C@H](S)O[C@@H]2CCCO[C@@H]2C1: 5.2
CC(=O)[C@@H]1C[C@@H](S)O[C@@H]2CCCO[C@H]2C1: 1.1
CC(=O)[C@H]1C[C@@H](S)O[C@@H]2CCCO[C@@H]2C1: 1.0
CC(=O)[C@@H]1C[C@H](S)O[C@H]2CCCO[C@@H]2C1: 0.0